**Conformers, computed (isolated molecules, atoms numbered as in the SMILES, hydrogens last, ±0.1 kcal/mol)**

C=C(C)/C=C\C=N/C1CC1

| conformer | shape | energy above the lowest (kcal/mol) |
| --- | --- | --- |
| 1 | C1-C2-C4-C5 -43°; C4-C5-C6-N7 166°; C6-N7-C8-C9 -150° | 0.00 |
| 2 | C1-C2-C4-C5 -180°; C4-C5-C6-N7 -179°; C6-N7-C8-C9 145° | 0.15 |
| 3 | C1-C2-C4-C5 173°; C4-C5-C6-N7 -69°; C6-N7-C8-C9 147° | 1.20 |

C=C(C)/C=C\C=N\C1CC1

| conformer | shape | energy above the lowest (kcal/mol) |
| --- | --- | --- |
| 1 | C1-C2-C4-C5 -180°; C4-C5-C6-N7 -179°; C6-N7-C8-C9 -147° | 0.00 |
| 2 | C1-C2-C4-C5 -47°; C4-C5-C6-N7 175°; C6-N7-C8-C9 146° | 0.31 |
| 3 | C1-C2-C4-C5 -180°; C4-C5-C6-N7 179°; C6-N7-C8-C9 22° | 3.27 |
| 4 | C1-C2-C4-C5 -48°; C4-C5-C6-N7 175°; C6-N7-C8-C9 39° | 3.54 |

C=C(C)/C=C/C=N\N(C)C

| conformer | shape | energy above the lowest (kcal/mol) |
| --- | --- | --- |
| 1 | C1-C2-C4-C5 179°; C4-C5-C6-N7 173°; C6-N7-N8-C9 161° | 0.00 |
| 2 | C1-C2-C4-C5 29°; C4-C5-C6-N7 172°; C6-N7-N8-C9 -80° | 3.25 |
| 3 | C1-C2-C4-C5 30°; C4-C5-C6-N7 -175°; C6-N7-N8-C9 -161° | 3.31 |
| 4 | C1-C2-C4-C5 -179°; C4-C5-C6-N7 11°; C6-N7-N8-C9 73° | 3.44 |

C=C(C)/C=C\C=N\N(C)C

| conformer | shape | energy above the lowest (kcal/mol) |
| --- | --- | --- |
| 1 | C1-C2-C4-C5 -178°; C4-C5-C6-N7 180°; C6-N7-N8-C9 154° | 0.00 |
| 2 | C1-C2-C4-C5 46°; C4-C5-C6-N7 -179°; C6-N7-N8-C9 -18° | 0.43 |
| 3 | C1-C2-C4-C5 -46°; C4-C5-C6-N7 177°; C6-N7-N8-C9 -155° | 0.53 |